Bond dissociation enthalpy by substituent (calculated, isolated molecules, 298.15 K, from a machine-learned potential, ±2 kJ/mol)

substituent: molecule | product | bond dissociation enthalpy (kJ/mol)
methoxy: CCCNC(=O)C(N)OC | CCCNC(=O)C([NH])OC + [H] | 419
dimethylamino: CCCNC(=O)C(N)N(C)C | CCCNC(=O)C([NH])N(C)C + [H] | 421
methoxycarbonyl: CCCNC(=O)C(N)C(=O)OC | CCCNC(=O)C([NH])C(=O)OC + [H] | 423
carboxy: CCCNC(=O)C(N)C(=O)O | CCCNC(=O)C([NH])C(=O)O + [H] | 424
carbamoyl: CCCNC(=O)C(N)C(N)=O | CCCNC(=O)C([NH])C(N)=O + [H] | 424
hydroxy: CCCNC(=O)C(N)O | CCCNC(=O)C([NH])O + [H] | 427
acetyl: CCCNC(=O)C(N)C(C)=O | CCCNC(=O)C([NH])C(C)=O + [H] | 427
methylsulfonyl: CCCNC(=O)C(N)S(C)(=O)=O | CCCNC(=O)C([NH])S(C)(=O)=O + [H] | 427